**Computed proton affinities of COc1cccnc1[N+](=O)[O-] (isolated molecules, 298.15 K, ±0.5 kcal/mol)**

ion formed	atom	proton affinity (kcal/mol)
COc1ccc[nH+]c1[N+](=O)[O-]	N	212.8